Bond strengths of CCc1ccc2c(Cl)c[nH]c2c1 (calculated, isolated molecules, 298.15 K, ±2 kJ/mol)

bond: radicals formed, bond dissociation enthalpy (kJ/mol)
C-C: [CH3] + [CH2]c1ccc2c(Cl)c[nH]c2c1, 320.6
C-C: [CH2]C + Clc1c[nH]c2c[c]ccc12, 428.1
C-Cl: CCc1ccc2[c]c[nH]c2c1 + [Cl], 426.9
C-H: [CH2]Cc1ccc2c(Cl)c[nH]c2c1 + [H], 425.5
C-H: C[CH]c1ccc2c(Cl)c[nH]c2c1 + [H], 361.7
C-H: CCc1[c]cc2c(Cl)c[nH]c2c1 + [H], 472.8
C-H: CCc1c[c]c2c(Cl)c[nH]c2c1 + [H], 476.8
C-H: CCc1ccc2c(Cl)[c][nH]c2c1 + [H], 505.4
N-H: CCc1ccc2c(c1)[N]C=C2Cl + [H], 368.1
C-H: CCc1[c]c2[nH]cc(Cl)c2cc1 + [H], 475.2